Effects of one substituent (computed, gas phase, 298.15 K, ±2 kJ/mol):

**Bond dissociation enthalpy**

substituent	molecule	product	bond dissociation enthalpy (kJ/mol)
chloro	NC(O)(F)CCl	N[C](F)CCl + [OH]	428.2
H	CC(N)(O)F	C[C](N)F + [OH]	435.4
cyanomethyl	N#CCCC(N)(O)F	N#CCC[C](N)F + [OH]	435.7
methylthio	CSCC(N)(O)F	CSC[C](N)F + [OH]	436.9
propynyl	CC#CCC(N)(O)F	CC#CC[C](N)F + [OH]	437.6
hydroxymethyl	NC(O)(F)CCO	N[C](F)CCO + [OH]	440.6

**Proton affinity**

substituent	molecule	product	proton affinity (kJ/mol)
cyano	C#Cc1ccnc(C#N)c1	C#Cc1cc[nH+]c(C#N)c1	875.3
hydroxy	C#Cc1ccnc(O)c1	C#Cc1cc[nH+]c(O)c1	912.7
carbamoyl	C#Cc1ccnc(C(N)=O)c1	C#Cc1cc[nH+]c(C(N)=O)c1	920.8
methoxy	C#Cc1ccnc(OC)c1	C#Cc1cc[nH+]c(OC)c1	932.8
methylthio	C#Cc1ccnc(SC)c1	C#Cc1cc[nH+]c(SC)c1	936.2
hydroxymethyl	C#Cc1ccnc(CO)c1	C#Cc1cc[nH+]c(CO)c1	950.7
benzyl	C#Cc1ccnc(Cc2ccccc2)c1	C#Cc1cc[nH+]c(Cc2ccccc2)c1	967.6
dimethylamino	C#Cc1ccnc(N(C)C)c1	C#Cc1cc[nH+]c(N(C)C)c1	970.5